**Computed conformers (gas phase, atoms numbered as in the SMILES, hydrogens last, ±0.1 kcal/mol)**

C=C[C@@H](CN)C[C@H](C=C)c1ccc([N+](=O)[O-])cc1:

conformer	shape	relative energy (kcal/mol)
1	C1-C2-C3-C4 109°; C2-C3-C4-N5 -64°; C3-C4-N5-H25 -63°; C2-C3-C6-C7 62°; C3-C6-C7-C8 -177°	0.00
2	C1-C2-C3-C4 114°; C2-C3-C4-N5 -175°; C3-C4-N5-H25 56°; C2-C3-C6-C7 62°; C3-C6-C7-C8 -178°	1.15
3	C1-C2-C3-C4 -115°; C2-C3-C4-N5 -167°; C3-C4-N5-H25 73°; C2-C3-C6-C7 74°; C3-C6-C7-C8 -179°	1.40
4	C1-C2-C3-C4 112°; C2-C3-C4-N5 -65°; C3-C4-N5-H25 178°; C2-C3-C6-C7 171°; C3-C6-C7-C8 -62°	1.94

C=C[C@@H](CN)C[C@H](C=C)c1ccco1:

conformer	shape	relative energy (kcal/mol)
1	C1-C2-C3-C4 113°; C2-C3-C4-N5 -63°; C3-C4-N5-H21 54°; C2-C3-C6-C7 63°; C3-C6-C7-C8 -178°	0.00
2	C1-C2-C3-C4 117°; C2-C3-C4-N5 -174°; C3-C4-N5-H21 -62°; C2-C3-C6-C7 64°; C3-C6-C7-C8 -179°	0.35
3	C1-C2-C3-C4 122°; C2-C3-C4-N5 -170°; C3-C4-N5-H21 72°; C2-C3-C6-C7 75°; C3-C6-C7-C8 -168°	0.56
4	C1-C2-C3-C4 118°; C2-C3-C4-N5 -61°; C3-C4-N5-H21 54°; C2-C3-C6-C7 68°; C3-C6-C7-C8 -176°	0.99
5	C1-C2-C3-C4 116°; C2-C3-C4-N5 -64°; C3-C4-N5-H21 -60°; C2-C3-C6-C7 -76°; C3-C6-C7-C8 -177°	1.96